## Conformers of C[C@@H](CB(O)OC(N)=O)[C@@H]1CCC[C@H](Oc2nnc[nH]2)SC1 (computed, gas phase, atoms numbered as in the SMILES, hydrogens last, ±0.4 kJ/mol)

conformer: shape, energy above the lowest (kJ/mol)
1: C1-C2-C3-B4 179°; C2-C3-B4-O5 93°; C3-B4-O5-H29 180°; C3-B4-O6-C7 173°; B4-O6-C7-N8 -167°; hydrogen bond O5-H···O9 1.85 Å, 0.00
2: C1-C2-C3-B4 -170°; C2-C3-B4-O5 -158°; C3-B4-O5-H29 -177°; C3-B4-O6-C7 179°; B4-O6-C7-N8 177°; hydrogen bond O5-H···O9 1.84 Å, 1.05
3: C1-C2-C3-B4 -168°; C2-C3-B4-O5 24°; C3-B4-O5-H29 178°; C3-B4-O6-C7 -14°; B4-O6-C7-N8 152°, 21.20
4: C1-C2-C3-B4 -173°; C2-C3-B4-O5 -137°; C3-B4-O5-H29 2°; C3-B4-O6-C7 -177°; B4-O6-C7-N8 20°; hydrogen bond N8-H···O5 1.98 Å, 29.53
5: C1-C2-C3-B4 60°; C2-C3-B4-O5 133°; C3-B4-O5-H29 178°; C3-B4-O6-C7 -180°; B4-O6-C7-N8 -176°; hydrogen bond O5-H···O9 1.83 Å, 37.18